Distorted molecules, computed positions (Å) and forces (eV/Å, ±0.009). Atoms in the order of the SMILES, hydrogens last

# N#CC[SiH3]

Energy above the relaxed shape: 1.028 eV

9
positions, forces
N -0.971 -1.171 -2.251 0.099 0.085 0.039
C -0.313 -0.533 -1.544 -0.179 -0.019 0.177
C 0.478 0.250 -0.609 0.322 0.819 -1.239
Si -0.186 0.370 1.077 0.304 -5.697 1.416
H 1.514 -0.087 -0.647 -0.071 0.044 0.232
H 0.460 1.297 -0.911 0.246 0.103 -0.679
H -1.560 0.583 1.208 -1.453 0.912 -0.077
H 0.688 0.900 2.033 0.865 1.236 0.754
H -0.122 -1.326 1.564 -0.133 2.517 -0.622

# C=C[C@@H](N/C=C\c1ccc(C#N)cc1)C(C)=O

Energy above the relaxed shape: 11.418 eV

31
positions, forces
C -4.081 1.683 -0.492 8.837 3.062 -3.762
C -3.146 0.771 -0.630 -19.131 -4.670 8.150
C -2.001 0.749 -0.980 18.483 2.434 -10.164
N -0.945 0.337 -0.211 6.128 -3.021 4.034
C -0.545 1.158 0.824 -0.459 -0.011 1.451
C 0.521 1.020 1.686 1.684 1.929 1.672
C 1.784 0.180 1.678 -4.475 -4.024 -3.303
C 1.573 -1.192 0.975 -3.770 4.379 1.790
C 2.550 -1.988 1.129 3.441 -7.827 -1.223
C 3.828 -1.675 1.715 1.141 -4.981 -2.763
C 5.002 -2.483 1.541 6.235 -8.468 -1.508
N 5.926 -3.374 1.375 -6.698 6.841 1.249
C 4.184 -0.526 2.119 -5.504 7.642 2.003
C 2.990 0.394 2.219 1.260 -5.429 -2.238
C -1.767 -0.088 -2.364 8.288 -3.785 2.460
C -2.635 0.105 -3.397 -5.997 -1.042 -6.319
O -0.674 -0.949 -2.504 -6.114 4.800 1.175
H -3.731 2.682 -0.701 -0.295 0.522 -0.274
H -4.910 1.592 -0.113 -8.509 -1.428 3.625
H -3.628 -0.280 -0.171 1.563 2.005 -1.316
H -1.628 1.949 -1.246 -1.261 -2.430 -0.327
H -0.006 -0.418 -0.385 -4.484 2.710 -0.770
H -1.277 1.969 1.102 0.827 -0.926 -0.391
H 0.560 1.793 2.548 -0.264 -1.084 -1.688
H 0.581 -1.672 0.716 1.119 1.182 0.035
H 2.376 -3.156 0.688 0.916 3.259 1.442
H 5.035 -0.039 2.404 2.525 0.048 0.626
H 2.914 1.297 2.483 1.356 7.077 3.035
H -2.384 -0.444 -4.419 0.072 1.044 2.349
H -2.950 1.168 -3.744 0.584 -1.608 1.289
H -3.702 -0.498 -3.136 2.501 1.798 -0.337

# C[S@@](=O)/C=C\CC#N

Energy above the relaxed shape: 0.289 eV

15
positions, forces
C 2.384 -0.168 -0.686 0.924 -1.393 -2.839
S 0.876 -0.973 -1.233 -0.462 -0.812 0.729
O 0.525 -1.985 -0.180 0.228 0.594 -0.662
C -0.172 0.451 -1.079 1.286 0.666 -0.963
C -1.173 0.699 -0.276 -1.244 -1.840 2.163
C -1.739 -0.271 0.797 0.891 -1.120 -1.354
C -1.695 0.341 2.101 -0.133 -0.769 -1.762
N -1.670 0.894 3.093 0.090 1.145 2.242
H 2.296 0.165 0.277 -0.282 0.911 2.347
H 2.628 0.606 -1.415 -0.071 0.159 0.212
H 3.173 -0.946 -0.778 -0.563 0.426 0.200
H 0.129 1.245 -1.764 0.027 -0.250 -0.062
H -1.699 1.611 -0.272 -0.309 1.160 -0.430
H -2.783 -0.524 0.546 0.428 0.113 0.125
H -1.116 -1.216 0.795 -0.809 1.008 0.053

# Fc1ccc([C@@H]2C=CCCC2)cc1

Energy above the relaxed shape: 2.624 eV

26
positions, forces
F 0.104 -4.930 -1.299 -0.003 0.010 0.008
C 0.042 -3.677 -0.814 0.007 0.003 0.002
C -0.353 -2.654 -1.656 0.017 0.012 0.013
C -0.417 -1.363 -1.145 -0.007 0.039 0.035
C -0.092 -1.095 0.186 -0.406 0.183 -0.307
C -0.123 0.319 0.717 3.723 -0.390 0.847
C -1.088 1.221 0.278 -8.907 -11.357 2.109
C -1.374 2.325 -0.119 0.783 8.866 -2.642
C -0.149 3.193 -0.150 0.225 1.520 -0.453
C 0.999 2.569 0.633 -0.033 0.039 0.035
C 1.131 1.092 0.294 1.507 -0.449 0.263
C 0.302 -2.155 1.000 -0.015 0.133 0.063
C 0.373 -3.456 0.509 0.001 0.034 -0.044
H -0.604 -2.872 -2.683 -0.002 -0.001 0.001
H -0.728 -0.551 -1.789 -0.032 0.003 0.000
H -0.129 0.253 1.811 -0.107 0.064 -0.045
H -2.295 0.494 0.307 2.910 1.625 -0.032
H -2.311 2.770 -0.433 0.002 -0.518 0.152
H -0.395 4.179 0.251 0.140 0.071 0.017
H 0.152 3.359 -1.189 0.061 0.056 -0.005
H 0.804 2.673 1.704 -0.002 0.004 0.008
H 1.930 3.096 0.425 -0.009 -0.023 -0.013
H 2.008 0.652 0.772 0.178 0.100 -0.067
H 1.265 0.975 -0.786 -0.034 -0.026 0.021
H 0.552 -1.965 2.035 0.003 -0.008 0.023
H 0.672 -4.284 1.133 0.000 0.010 0.012

# C=C[C@@H](O/C=C\c1ccc(N)cc1)C(C)=O

Energy above the relaxed shape: 1.954 eV

31
positions, forces
C 0.029 -2.380 2.843 -0.387 0.967 2.376
C 0.110 -1.158 3.544 -1.014 -6.825 -2.147
C 0.552 -0.016 2.867 1.522 4.839 2.153
O 0.921 -0.199 1.573 0.773 0.306 -1.611
C 1.643 0.879 1.061 -3.119 -2.480 -5.632
C 1.609 1.174 -0.302 0.672 -0.285 2.340
C 0.856 0.553 -1.394 1.463 1.876 0.086
C 0.047 -0.546 -1.253 0.875 0.904 1.304
C -0.665 -0.961 -2.295 -2.824 -3.261 -1.991
C -0.611 -0.362 -3.560 0.105 -1.453 0.574
N -1.404 -0.916 -4.587 1.907 2.498 -2.821
C 0.310 0.693 -3.717 -2.822 -1.562 -2.649
C 0.984 1.155 -2.670 1.580 1.746 2.017
C -0.578 1.073 3.000 1.227 2.826 4.433
C -1.493 1.274 1.879 -0.452 -1.479 -0.808
O -0.617 1.777 4.075 0.047 -2.630 -3.619
H 0.318 -2.514 1.805 0.006 0.268 0.240
H -0.327 -3.310 3.388 0.469 1.382 -0.731
H -0.225 -1.211 4.548 -0.028 0.707 0.745
H 1.466 0.416 3.472 -1.562 -0.420 -0.892
H 2.258 1.377 1.654 2.464 1.988 2.951
H 2.332 1.965 -0.564 -0.577 -0.381 0.015
H -0.008 -1.005 -0.307 -0.131 -0.578 0.771
H -1.294 -1.930 -2.175 0.927 1.832 -0.264
H -0.984 -0.670 -5.576 -1.406 -0.987 2.740
H -1.718 -1.860 -4.508 0.193 -0.310 0.185
H 0.293 1.099 -4.715 0.576 0.530 -0.053
H 1.597 2.077 -2.807 -0.363 -0.981 0.329
H -0.914 1.670 1.028 -0.443 0.095 0.266
H -2.378 1.860 2.166 0.538 -0.203 -0.272
H -1.753 0.216 1.581 -0.220 1.076 -0.036

# O=C1OC[C@@H]1[SiH3]

Energy above the relaxed shape: 0.727 eV

12
positions, forces
O 0.548 -1.485 1.974 1.237 -1.400 0.494
C 0.324 -0.512 1.379 -2.781 1.848 -0.401
O -0.740 0.397 1.758 0.566 -2.754 2.817
C -0.576 1.154 0.680 0.871 2.647 -4.296
C 0.558 0.274 0.066 0.012 -1.740 0.783
Si 0.174 -0.815 -1.467 -2.170 2.662 0.478
H -1.493 1.218 0.041 0.678 0.046 0.471
H -0.173 2.151 0.875 -0.420 0.133 0.153
H 1.612 0.568 0.096 -0.283 0.659 -0.355
H -1.237 -1.313 -1.363 0.448 0.075 0.085
H 0.211 0.127 -2.615 0.126 -0.269 0.014
H 1.065 -1.840 -1.566 1.716 -1.909 -0.243

# N[C@@H]1OCOO1

Energy above the relaxed shape: 0.262 eV

11
positions, forces
N 1.730 -0.404 -0.015 -3.040 -1.750 -3.211
C 0.493 -0.177 0.624 0.063 -0.094 -0.635
O -0.528 -0.982 0.035 0.923 0.662 0.373
C -1.440 -0.035 -0.434 -1.588 -1.174 -2.451
O -0.734 1.124 -0.697 0.007 0.088 -0.120
O -0.021 1.163 0.546 0.509 0.214 0.655
H 2.428 0.102 0.368 2.630 1.952 1.504
H 1.633 -0.178 -1.033 0.265 -0.334 1.356
H 0.600 -0.355 1.664 -0.068 -0.172 1.020
H -2.247 0.114 0.278 -0.020 0.201 0.149
H -1.833 -0.385 -1.447 0.320 0.409 1.361

# C#C[C@@H]1N[C@@H]1CCl

Energy above the relaxed shape: 3.606 eV

13
positions, forces
C 1.346 -1.987 0.994 -0.076 4.266 -0.951
C 1.216 -0.729 0.618 0.397 -9.607 2.797
C 0.881 0.544 0.126 3.757 -2.021 2.696
N -0.098 1.323 0.949 -5.752 -12.292 0.179
C -0.331 0.904 -0.362 -5.008 -0.286 -5.023
C -1.433 -0.260 -0.612 -1.538 8.709 -6.557
Cl -1.260 -0.962 -2.338 0.384 0.337 1.492
H 1.575 -3.074 1.428 -0.620 3.283 -1.304
H 1.818 0.950 -0.105 0.701 1.725 -0.840
H 0.311 2.046 1.021 5.888 13.000 1.169
H -0.291 1.626 -1.189 -0.403 -0.187 0.345
H -1.331 -0.927 0.057 0.096 -5.034 4.638
H -2.458 0.343 -0.807 2.174 -1.893 1.360